# Proton affinities (computed, isolated molecules, 298.15 K, ±0.6 kcal/mol)

## COC(O)(CS(C)(=O)=O)C(F)F

| ion formed | atom | proton affinity (kcal/mol) |
| --- | --- | --- |
| COC(O)(CS(C)(=O)=[OH+])C(F)F | O | 195.5 |
| C[OH+]C(O)(CS(C)(=O)=O)C(F)F | O | 195.4 |

## O=[N+]([O-])c1ccc(C2CCN2)cc1

| ion formed | atom | proton affinity (kcal/mol) |
| --- | --- | --- |
| O=[N+]([O-])c1ccc(C2CC[NH2+]2)cc1 | N | 219.8 |